## Bonds broken and formed, calculated (gas phase, 298.15 K, bond dissociation enthalpies in kJ/mol, ±2 kJ/mol)

C#CCC(=O)NCOC(C)=O + S -> C#CCS + CC(=O)OCNC=O: ΔH 52.2 kJ/mol
  broken: C-C in C#CCC(=O)NCOC(C)=O 324.9, S-H in S 380.5
  formed: C-S in C#CCS 257.2, C-H in CC(=O)OCNC=O 396.0

CC(CCS)C(=O)O + C -> CCCS + CCC(=O)O: ΔH 15.4 kJ/mol
  broken: C-C in CC(CCS)C(=O)O 340.4, C-H in C 438.0
  formed: C-C in CCCS 371.4, C-H in CCC(=O)O 391.6